**Reaction enthalpies from bond strengths (computed, isolated molecules, 298.15 K, bond dissociation enthalpies in kcal/mol, ±0.4 kcal/mol)**

OC=CCl + N (ammonia) -> NC=CCl + O (water)
Broken: C-O in OC=CCl 111.9, N-H in N (ammonia) 107.2
Formed: C-N in NC=CCl 105.1, O-H in O (water) 118.6
ΔH = 219.1 - 223.7 = -4.6 kcal/mol